Conformers (calculated, isolated molecules, atoms numbered as in the SMILES, hydrogens last, machine-learned potential, ±0.1 kcal/mol)

C[S@@](=O)[C@](N)(O)Cc1ccco1:

conformer: shape | ΔE (kcal/mol)
1: C1-S2-C4-N5 50°; S2-C4-N5-H16 -87°; S2-C4-O6-H18 -33°; S2-C4-C7-C8 173°; C4-C7-C8-C9 -103°; hydrogen bond O6-H···O3 1.98 Å | 0.00
2: C1-S2-C4-N5 49°; S2-C4-N5-H16 141°; S2-C4-O6-H18 -33°; S2-C4-C7-C8 -74°; C4-C7-C8-C9 98°; hydrogen bond O6-H···O3 1.96 Å | 0.25
3: C1-S2-C4-N5 51°; S2-C4-N5-H16 -83°; S2-C4-O6-H18 -37°; S2-C4-C7-C8 -180°; C4-C7-C8-C9 95°; hydrogen bond O6-H···O3 2.02 Å | 0.64
4: C1-S2-C4-N5 -38°; S2-C4-N5-H16 -178°; S2-C4-O6-H18 44°; S2-C4-C7-C8 -54°; C4-C7-C8-C9 104°; hydrogen bond O6-H···O3 2.07 Å | 2.41

Cc1ccc(C[C@@H]([SiH3])CN)cc1:

1: C4-C5-C6-C7 92°; C5-C6-C7-Si8 -62°; C6-C7-C9-N10 57°; C7-C9-N10-H26 -178° | 0.00
2: C4-C5-C6-C7 -80°; C5-C6-C7-Si8 173°; C6-C7-C9-N10 -59°; C7-C9-N10-H26 -70° | 0.14
3: C4-C5-C6-C7 -106°; C5-C6-C7-Si8 64°; C6-C7-C9-N10 64°; C7-C9-N10-H26 71° | 0.66
4: C4-C5-C6-C7 -103°; C5-C6-C7-Si8 56°; C6-C7-C9-N10 62°; C7-C9-N10-H26 57° | 0.75
5: C4-C5-C6-C7 -86°; C5-C6-C7-Si8 -59°; C6-C7-C9-N10 61°; C7-C9-N10-H26 58° | 0.91

COC(CO)(OC)SC:

1: C1-O2-C3-C4 -53°; O2-C3-C4-O5 -47°; C3-C4-O5-H15 -52°; O2-C3-O6-C7 60°; O2-C3-S8-C9 -22° | 0.00
2: C1-O2-C3-C4 -175°; O2-C3-C4-O5 45°; C3-C4-O5-H15 -49°; O2-C3-O6-C7 -68°; O2-C3-S8-C9 43° | 0.36
3: C1-O2-C3-C4 -171°; O2-C3-C4-O5 62°; C3-C4-O5-H15 -47°; O2-C3-O6-C7 -161°; O2-C3-S8-C9 55° | 0.45
4: C1-O2-C3-C4 -44°; O2-C3-C4-O5 -59°; C3-C4-O5-H15 -47°; O2-C3-O6-C7 -59°; O2-C3-S8-C9 23° | 1.32
5: C1-O2-C3-C4 176°; O2-C3-C4-O5 -52°; C3-C4-O5-H15 54°; O2-C3-O6-C7 64°; O2-C3-S8-C9 163° | 1.71

NCCO[SiH2]N:

1: H7-N1-C2-C3 -69°; N1-C2-C3-O4 -65°; C2-C3-O4-Si5 75°; C3-O4-Si5-N6 -96°; O4-Si5-N6-H15 59° | 0.00
2: H7-N1-C2-C3 -176°; N1-C2-C3-O4 64°; C2-C3-O4-Si5 -168°; C3-O4-Si5-N6 -63°; O4-Si5-N6-H15 -69° | 0.79
3: H7-N1-C2-C3 -63°; N1-C2-C3-O4 -60°; C2-C3-O4-Si5 179°; C3-O4-Si5-N6 -180°; O4-Si5-N6-H15 75° | 1.62
4: H7-N1-C2-C3 -56°; N1-C2-C3-O4 62°; C2-C3-O4-Si5 108°; C3-O4-Si5-N6 172°; O4-Si5-N6-H15 81° | 2.29
5: H7-N1-C2-C3 -59°; N1-C2-C3-O4 -178°; C2-C3-O4-Si5 -97°; C3-O4-Si5-N6 -175°; O4-Si5-N6-H15 70° | 3.22

CN(C)[C@@H](O)CCl:

1: C1-N2-C4-O5 -56°; N2-C4-O5-H15 178°; N2-C4-C6-Cl7 175° | 0.00
2: C1-N2-C4-O5 -172°; N2-C4-O5-H15 59°; N2-C4-C6-Cl7 -59° | 0.67
3: C1-N2-C4-O5 163°; N2-C4-O5-H15 -52°; N2-C4-C6-Cl7 165° | 1.63
4: C1-N2-C4-O5 -61°; N2-C4-O5-H15 -72°; N2-C4-C6-Cl7 55° | 1.69
5: C1-N2-C4-O5 -57°; N2-C4-O5-H15 -86°; N2-C4-C6-Cl7 162° | 1.70

N#CC(F)(F)n1cccc1:

conformer: shape; ΔE (kcal/mol)
1: C2-C3-N6-C7 180°; 0.00
2: C2-C3-N6-C7 80°; 0.53